Enthalpies of isomers, computed (isolated molecules, 298.15 K, machine-learned potential, ±2 kJ/mol):

**C7H4F4O**

| isomer | ΔH relative to the lowest isomer listed (kJ/mol) |
| --- | --- |
| Fc1ccccc1OC(F)(F)F | 14.4 |
| Fc1ccc(OC(F)(F)F)cc1 | 2.3 |
| Fc1cccc(OC(F)(F)F)c1 | 0.0 |

**C12H13NO2**

| isomer | ΔH relative to the lowest isomer listed (kJ/mol) |
| --- | --- |
| COc1ccc(C[C@H](C#N)[C@H]2CO2)cc1 | 240.5 |
| N#C[C@H](CCc1ccccc1)CC(=O)O | 10.5 |
| N#C[C@H](CCC(=O)O)Cc1ccccc1 | 4.4 |
| Cc1ccc(C[C@H](C#N)CC(=O)O)cc1 | 0.0 |